One bond to hydrogen stretched or pressed, computed positions (Å) and forces (eV/Å, ±0.009). Atoms in the order of the SMILES, hydrogens last

molecule	bond	relaxed length (Å)	length (Å)	force on H, away from its neighbour (eV/Å)	energy above the relaxed shape (eV)
c1ccc(CC[SiH2]C2CCC2)cc1	Si7–H22	1.484	1.305	4.714	0.366
C=C/C=C(\[SiH3])C(=O)C=C	C3–H13	1.086	0.954	6.556	0.377
N=C(CCl)Cc1ccc(N)cc1	N10–H21	1.006	1.309	-5.574	1.153
C[S@](=O)C1=CCC[C@H]1S	C5–H13	1.081	1.189	-2.823	0.169
Br/C=C/C=C\C=C/c1ccccc1	C12–H23	1.082	0.995	3.851	0.152
O=C(O)C[C@H]1O[C@@H]1Cc1ccccc1	C8–H21	1.092	1.005	3.643	0.145
C[Si](C)(C)CN=C=S	C1–H11	1.091	0.959	6.380	0.368

## c1ccc(CC[SiH2]C2CCC2)cc1

Positions:
C1 -1.546 -2.631 -0.501
C2 -2.284 -1.542 -0.045
C3 -1.805 -0.767 1.002
C4 -0.582 -1.059 1.611
C5 -0.031 -0.156 2.682
C6 0.373 1.220 2.127
Si7 1.596 1.175 0.697
C8 0.795 0.748 -0.930
C9 1.560 1.026 -2.257
C10 0.224 1.478 -2.884
C11 -0.324 1.695 -1.457
C12 0.141 -2.160 1.155
C13 -0.336 -2.942 0.107
H14 -1.916 -3.235 -1.319
H15 -3.231 -1.299 -0.507
H16 -2.380 0.084 1.348
H17 0.838 -0.634 3.136
H18 -0.774 -0.029 3.472
H19 -0.518 1.755 1.784
H20 0.800 1.827 2.931
H21 2.186 2.530 0.553
H22 2.561 0.345 0.987
H23 0.422 -0.278 -0.935
H24 2.250 1.864 -2.152
H25 2.084 0.191 -2.717
H26 -0.280 0.642 -3.368
H27 0.238 2.328 -3.562
H28 -1.354 1.409 -1.254
H29 -0.167 2.723 -1.128
H30 1.090 -2.398 1.617
H31 0.241 -3.791 -0.237

Forces:
C1 0.004 -0.032 -0.023
C2 -0.020 -0.006 -0.010
C3 0.033 0.010 0.028
C4 -0.001 0.005 -0.013
C5 -0.002 -0.007 -0.006
C6 -0.027 0.058 -0.014
Si7 -3.323 2.883 -0.972
C8 -0.068 0.063 -0.012
C9 -0.022 0.006 -0.018
C10 0.009 -0.007 0.002
C11 0.020 -0.034 -0.029
C12 -0.049 0.012 -0.018
C13 0.025 -0.015 -0.001
H14 0.007 0.017 0.023
H15 0.005 0.000 0.001
H16 -0.006 -0.001 0.000
H17 -0.005 -0.003 0.005
H18 0.001 -0.004 0.006
H19 -0.026 0.011 0.023
H20 -0.010 -0.009 -0.008
H21 -0.027 0.046 -0.010
H22 3.482 -3.004 1.037
H23 -0.004 -0.010 0.001
H24 0.002 0.000 -0.003
H25 0.007 -0.002 -0.003
H26 0.004 0.003 0.003
H27 -0.002 0.005 -0.003
H28 -0.012 -0.003 -0.003
H29 0.000 0.013 0.008
H30 0.020 -0.010 0.011
H31 -0.013 0.016 0.003

## C=C/C=C(\[SiH3])C(=O)C=C

Positions:
C1 -1.452 0.674 -3.016
C2 -1.022 1.077 -1.813
C3 -0.431 0.153 -0.864
C4 0.052 0.459 0.362
Si5 0.128 2.148 1.184
C6 0.691 -0.570 1.217
O7 1.294 -0.189 2.213
C8 0.603 -2.021 0.893
C9 1.315 -2.909 1.587
H10 -1.890 1.365 -3.720
H11 -1.371 -0.362 -3.319
H12 -1.108 2.117 -1.528
H13 -0.379 -0.748 -1.174
H14 1.520 2.613 1.290
H15 -0.620 3.123 0.362
H16 -0.504 2.083 2.510
H17 -0.053 -2.345 0.099
H18 1.258 -3.966 1.372
H19 1.964 -2.576 2.385

Forces:
C1 0.015 -0.044 0.015
C2 -0.012 0.181 0.060
C3 -0.334 5.885 2.016
C4 0.002 0.175 0.072
Si5 0.001 -0.013 -0.021
C6 0.004 0.010 0.014
O7 -0.011 -0.021 -0.015
C8 -0.021 0.024 -0.036
C9 0.010 -0.005 0.011
H10 -0.004 0.006 -0.004
H11 -0.002 0.006 -0.005
H12 -0.012 -0.013 -0.024
H13 0.364 -6.206 -2.082
H14 0.006 0.006 0.003
H15 -0.001 0.000 0.004
H16 -0.002 0.004 0.015
H17 0.003 0.015 -0.015
H18 0.000 -0.007 -0.002
H19 -0.006 -0.003 -0.002

## N=C(CCl)Cc1ccc(N)cc1

Positions:
N1 -2.595 1.551 1.566
C2 -1.835 0.536 1.598
C3 -2.252 -0.905 1.411
Cl4 -3.975 -1.109 1.044
C5 -0.351 0.710 1.806
C6 0.419 0.396 0.546
C7 1.326 -0.657 0.485
C8 2.008 -0.956 -0.689
C9 1.792 -0.202 -1.842
N10 2.516 -0.457 -3.009
C11 0.884 0.859 -1.786
C12 0.208 1.148 -0.611
H13 -3.558 1.263 1.387
H14 -1.684 -1.347 0.595
H15 -2.044 -1.468 2.320
H16 -0.188 1.741 2.118
H17 -0.011 0.054 2.609
H18 1.510 -1.256 1.368
H19 2.716 -1.775 -0.710
H20 2.843 -1.404 -3.094
H21 1.923 -0.058 -4.106
H22 0.710 1.459 -2.670
H23 -0.500 1.967 -0.589

Forces:
N1 0.005 -0.013 -0.006
C2 -0.038 0.026 -0.009
C3 0.009 -0.020 0.005
Cl4 0.013 0.001 0.002
C5 0.024 0.013 0.021
C6 -0.019 -0.013 0.008
C7 0.005 0.035 0.034
C8 0.083 -0.091 -0.047
C9 -0.256 0.091 -0.347
N10 -1.986 1.995 -4.101
C11 -0.045 0.032 0.110
C12 0.049 0.009 -0.034
H13 0.011 0.001 0.006
H14 -0.014 0.001 0.007
H15 -0.005 0.006 -0.013
H16 -0.007 -0.010 -0.010
H17 0.001 -0.004 0.004
H18 0.002 -0.001 -0.009
H19 -0.023 -0.001 0.006
H20 -0.164 -0.136 -0.295
H21 2.364 -1.900 4.684
H22 0.001 -0.030 -0.023
H23 -0.011 0.009 0.004

## C[S@](=O)C1=CCC[C@H]1S

Positions:
C1 0.708 1.900 -1.839
S2 0.818 0.108 -1.975
O3 -0.122 -0.308 -3.039
C4 0.021 -0.250 -0.432
C5 -1.075 -1.007 -0.364
C6 -1.533 -1.171 1.061
C7 -0.305 -0.721 1.870
C8 0.480 0.211 0.928
S9 2.276 0.242 1.184
H10 1.125 2.304 -2.757
H11 1.298 2.229 -0.984
H12 -0.340 2.177 -1.741
H13 -1.630 -1.444 -1.320
H14 -1.834 -2.191 1.292
H15 -2.398 -0.529 1.249
H16 0.320 -1.587 2.090
H17 -0.549 -0.238 2.814
H18 0.190 1.255 1.079
H19 2.499 -1.019 0.796

Forces:
C1 -0.023 -0.002 0.042
S2 0.021 0.012 0.001
O3 -0.002 -0.003 -0.026
C4 -0.054 -0.027 -0.095
C5 -1.240 -0.996 -2.077
C6 -0.044 -0.027 -0.036
C7 0.030 0.004 0.010
C8 -0.026 -0.013 -0.013
S9 -0.003 0.011 -0.001
H10 0.012 0.008 -0.021
H11 -0.012 -0.006 -0.021
H12 0.018 -0.007 0.000
H13 1.345 1.065 2.243
H14 -0.007 -0.005 0.002
H15 -0.008 0.003 0.000
H16 -0.005 0.004 -0.005
H17 -0.004 -0.005 -0.006
H18 0.003 -0.003 0.004
H19 0.001 -0.014 0.000

## Br/C=C/C=C\C=C/c1ccccc1

Positions:
Br1 3.702 5.384 -0.370
C2 2.883 4.041 0.653
C3 2.239 3.008 0.102
C4 1.608 1.986 0.913
C5 0.951 0.902 0.445
C6 0.828 0.530 -0.949
C7 0.066 -0.470 -1.439
C8 -0.877 -1.316 -0.696
C9 -0.983 -2.671 -1.033
C10 -1.860 -3.507 -0.357
C11 -2.665 -3.000 0.659
C12 -2.591 -1.650 0.983
C13 -1.709 -0.813 0.311
H14 2.981 4.189 1.719
H15 2.182 2.941 -0.976
H16 1.670 2.122 1.986
H17 0.511 0.232 1.172
H18 1.448 1.062 -1.660
H19 0.165 -0.699 -2.493
H20 -0.362 -3.067 -1.825
H21 -1.919 -4.553 -0.623
H22 -3.352 -3.649 1.183
H23 -3.180 -1.276 1.692
H24 -1.683 0.241 0.544

Forces:
Br1 0.007 0.006 -0.006
C2 0.002 0.015 0.030
C3 -0.011 -0.022 -0.028
C4 0.023 0.045 0.023
C5 -0.025 -0.049 -0.018
C6 0.013 0.015 -0.007
C7 -0.006 0.005 0.025
C8 0.007 0.011 -0.019
C9 -0.020 0.031 0.033
C10 -0.016 -0.038 0.011
C11 0.086 -0.008 -0.091
C12 2.170 -1.371 -2.614
C13 0.059 -0.096 -0.078
H14 -0.002 -0.003 -0.012
H15 0.001 0.001 0.012
H16 -0.003 -0.003 -0.008
H17 0.004 -0.001 0.003
H18 -0.005 -0.005 0.001
H19 -0.001 -0.004 -0.008
H20 0.013 -0.006 -0.016
H21 0.003 0.008 -0.005
H22 -0.017 -0.004 0.014
H23 -2.279 1.448 2.746
H24 -0.005 0.025 0.011

## O=C(O)C[C@H]1O[C@@H]1Cc1ccccc1

Positions:
O1 0.235 -2.847 0.475
C2 1.272 -2.851 -0.136
O3 1.559 -3.771 -1.075
C4 2.396 -1.871 0.047
C5 1.967 -0.686 0.859
O6 2.882 0.411 0.869
C7 1.611 0.582 0.228
C8 0.657 1.549 0.871
C9 -0.723 1.431 0.275
C10 -1.437 0.235 0.382
C11 -2.702 0.117 -0.183
C12 -3.269 1.188 -0.865
C13 -2.564 2.380 -0.979
C14 -1.297 2.496 -0.413
H15 0.801 -4.368 -1.113
H16 3.215 -2.398 0.544
H17 2.771 -1.560 -0.927
H18 1.527 -0.909 1.824
H19 1.674 0.637 -0.856
H20 0.636 1.354 1.944
H21 1.003 2.484 0.744
H22 -1.002 -0.611 0.898
H23 -3.242 -0.815 -0.092
H24 -4.252 1.095 -1.302
H25 -2.996 3.218 -1.506
H26 -0.751 3.426 -0.503

Forces:
O1 -0.024 -0.002 0.015
C2 0.003 0.038 -0.005
O3 0.019 -0.020 -0.007
C4 0.036 -0.019 0.006
C5 -0.007 -0.008 -0.021
O6 0.021 0.006 0.001
C7 -0.033 -0.071 0.030
C8 -1.180 -3.168 0.450
C9 -0.033 -0.109 0.029
C10 -0.028 0.011 -0.023
C11 0.035 -0.036 0.024
C12 -0.005 0.028 -0.007
C13 0.010 0.011 0.007
C14 -0.004 0.003 0.000
H15 -0.005 -0.005 -0.004
H16 -0.017 0.009 -0.010
H17 -0.004 -0.004 0.011
H18 0.000 -0.002 -0.003
H19 0.002 -0.001 -0.008
H20 -0.026 -0.072 0.011
H21 1.246 3.390 -0.478
H22 0.002 0.006 -0.003
H23 -0.001 0.003 0.000
H24 -0.008 0.000 -0.004
H25 0.001 -0.001 -0.001
H26 0.001 0.013 -0.006

## C[Si](C)(C)CN=C=S

Positions:
C1 0.440 1.580 -0.826
Si2 -0.348 0.237 0.194
C3 -1.451 0.945 1.522
C4 -1.273 -0.966 -0.883
C5 1.045 -0.723 1.061
N6 1.950 -1.274 0.095
C7 2.271 -1.518 -1.018
S8 2.778 -1.881 -2.478
H9 1.100 1.160 -1.585
H10 1.026 2.258 -0.204
H11 -0.229 2.100 -1.276
H12 -0.902 1.619 2.180
H13 -1.888 0.157 2.136
H14 -2.270 1.510 1.076
H15 -0.622 -1.395 -1.646
H16 -1.687 -1.785 -0.293
H17 -2.101 -0.471 -1.392
H18 0.643 -1.540 1.663
H19 1.610 -0.081 1.737

Forces:
C1 4.250 -3.275 2.840
Si2 0.094 -0.023 0.051
C3 -0.001 -0.008 -0.007
C4 -0.023 0.001 0.008
C5 -0.039 -0.037 -0.007
N6 0.014 -0.016 -0.061
C7 -0.020 0.019 0.060
S8 0.003 -0.003 -0.004
H9 0.074 -0.065 0.068
H10 0.070 -0.070 0.045
H11 -4.459 3.447 -2.989
H12 0.006 0.008 -0.001
H13 -0.005 -0.002 -0.001
H14 -0.005 0.003 0.007
H15 0.018 -0.004 -0.010
H16 -0.004 0.001 -0.004
H17 0.000 0.000 -0.008
H18 0.010 0.003 -0.001
H19 0.018 0.024 0.014